Molecules relaxed and distorted, calculated positions (nm). Atoms in the order of the SMILES, hydrogens last

**O=C(Cc1ccc([N+](=O)[O-])cc1)OCC1CC1**

Relaxed:
atom x y z
O1 -0.0541 -0.2735 0.0276
C2 -0.1262 -0.1770 0.0285
C3 -0.1935 -0.1196 -0.0941
C4 -0.0999 -0.0205 -0.1585
C5 -0.1165 0.1164 -0.1383
C6 -0.0284 0.2076 -0.1949
C7 0.0763 0.1592 -0.2716
N8 0.1695 0.2549 -0.3325
O9 0.1517 0.3736 -0.3096
O10 0.2592 0.2100 -0.4023
C11 0.0960 0.0237 -0.2931
C12 0.0072 -0.0660 -0.2357
O13 -0.1531 -0.1032 0.1369
C14 -0.0802 -0.1401 0.2562
C15 0.0608 -0.0910 0.2518
C16 0.1231 -0.0446 0.3806
C17 0.0861 0.0552 0.2746
H18 -0.2865 -0.0712 -0.0656
H19 -0.2141 -0.2020 -0.1620
H20 -0.1987 0.1519 -0.0777
H21 -0.0397 0.3140 -0.1810
H22 0.1791 -0.0093 -0.3534
H23 0.0211 -0.1722 -0.2499
H24 -0.0848 -0.2482 0.2677
H25 -0.1351 -0.0920 0.3369
H26 0.1253 -0.1422 0.1819
H27 0.2275 -0.0661 0.3963
H28 0.0620 -0.0481 0.4697
H29 0.0001 0.1179 0.2927
H30 0.1656 0.1020 0.2188

135.8 kJ/mol higher:
atom x y z
O1 -0.0541 -0.2735 0.0276
C2 -0.1262 -0.1770 0.0285
C3 -0.1935 -0.1196 -0.0941
C4 -0.0999 -0.0205 -0.1585
C5 -0.1000 0.1093 -0.1504
C6 -0.0284 0.2076 -0.1949
C7 0.0763 0.1592 -0.2716
N8 0.1695 0.2549 -0.3325
O9 0.1517 0.3736 -0.3096
O10 0.2592 0.2100 -0.4023
C11 0.0960 0.0237 -0.2931
C12 0.0072 -0.0660 -0.2357
O13 -0.1531 -0.1032 0.1369
C14 -0.0802 -0.1401 0.2562
C15 0.0608 -0.0910 0.2518
C16 0.1231 -0.0446 0.3806
C17 0.0861 0.0552 0.2746
H18 -0.2865 -0.0712 -0.0656
H19 -0.2141 -0.2020 -0.1620
H20 -0.1987 0.1519 -0.0777
H21 -0.0397 0.3140 -0.1810
H22 0.1791 -0.0093 -0.3534
H23 0.0211 -0.1722 -0.2499
H24 -0.0848 -0.2482 0.2677
H25 -0.1351 -0.0920 0.3369
H26 0.1253 -0.1422 0.1819
H27 0.2275 -0.0661 0.3963
H28 0.0620 -0.0481 0.4697
H29 0.0001 0.1179 0.2927
H30 0.1656 0.1020 0.2188

**N#CCc1ncccc1CN**

Relaxed:
atom x y z
N1 0.0461 -0.3556 0.0143
C2 -0.0253 -0.2691 -0.0137
C3 -0.1138 -0.1571 -0.0460
C4 -0.0360 -0.0319 -0.0798
N5 -0.0420 0.0063 -0.2072
C6 0.0253 0.1162 -0.2432
C7 0.1007 0.1913 -0.1547
C8 0.1060 0.1507 -0.0219
C9 0.0368 0.0372 0.0184
C10 0.0397 -0.0074 0.1621
N11 -0.0936 0.0047 0.2221
H12 -0.1747 -0.1836 -0.1322
H13 -0.1777 -0.1388 0.0403
H14 0.0179 0.1440 -0.3474
H15 0.1537 0.2791 -0.1888
H16 0.1637 0.2066 0.0506
H17 0.1165 0.0504 0.2142
H18 0.0693 -0.1122 0.1678
H19 -0.0929 -0.0327 0.3160
H20 -0.1197 0.1021 0.2290

659.3 kJ/mol higher:
atom x y z
N1 0.0681 -0.3398 0.0209
C2 -0.0100 -0.2446 -0.0179
C3 -0.1071 -0.1642 -0.0465
C4 -0.0510 -0.0392 -0.0747
N5 -0.0372 0.0134 -0.2048
C6 0.0190 0.1217 -0.2407
C7 0.0991 0.1829 -0.1519
C8 0.1119 0.1361 -0.0336
C9 0.0304 0.0328 0.0334
C10 0.0354 -0.0039 0.1649
N11 -0.1085 -0.0042 0.2158
H12 -0.1841 -0.1725 -0.1280
H13 -0.1748 -0.1377 0.0294
H14 0.0181 0.1481 -0.3292
H15 0.1262 0.2951 -0.1706
H16 0.1562 0.2083 0.0547
H17 0.1231 0.0485 0.2174
H18 0.0620 -0.0923 0.1803
H19 -0.0910 -0.0338 0.3217
H20 -0.1155 0.1108 0.2188

**C[C@@H]1C(=O)NC(=O)[C@@H]1CO**

214.1 kJ/mol higher:
atom x y z
C1 -0.0263 0.0766 -0.1769
C2 -0.0940 0.0019 -0.0724
C3 -0.1707 0.1023 0.0153
O4 -0.2615 0.1581 -0.0052
N5 -0.0984 0.1004 0.1361
C6 -0.0008 0.0216 0.1554
O7 0.0799 0.0102 0.2478
C8 0.0037 -0.0798 0.0336
C9 0.1486 -0.1018 -0.0171
O10 0.2142 -0.1813 0.0857
H11 -0.1076 0.1318 -0.2413
H12 0.0336 0.0031 -0.2466
H13 0.0501 0.1421 -0.1483
H14 -0.1615 -0.0820 -0.1106
H15 -0.1272 0.1713 0.2176
H16 -0.0479 -0.1687 0.0747
H17 0.2057 -0.0131 -0.0399
H18 0.1419 -0.1651 -0.0994
H19 0.2069 -0.1300 0.1689

Relaxed:
atom x y z
C1 -0.0233 0.0737 -0.1777
C2 -0.0918 -0.0043 -0.0653
C3 -0.1682 0.0952 0.0209
O4 -0.2647 0.1602 -0.0097
N5 -0.1019 0.1038 0.1427
C6 0.0044 0.0171 0.1549
O7 0.0830 0.0156 0.2469
C8 0.0032 -0.0740 0.0336
C9 0.1451 -0.1054 -0.0126
O10 0.2143 -0.1812 0.0839
H11 -0.0984 0.1256 -0.2368
H12 0.0324 0.0068 -0.2430
H13 0.0459 0.1479 -0.1378
H14 -0.1633 -0.0739 -0.1085
H15 -0.1268 0.1708 0.2138
H16 -0.0410 -0.1681 0.0674
H17 0.1986 -0.0129 -0.0358
H18 0.1418 -0.1656 -0.1033
H19 0.2102 -0.1312 0.1664

**CS[C@@H]1C[C@@H]1/C=C\Oc1ccccc1**

610.8 kJ/mol higher:
atom x y z
C1 0.1533 0.3138 -0.2426
S2 0.0848 0.2040 -0.3772
C3 0.1471 0.0348 -0.3048
C4 0.0680 -0.0642 -0.3442
C5 0.0729 -0.0299 -0.2032
C6 -0.0584 0.0349 -0.1372
C7 -0.0855 0.0364 -0.0021
O8 0.0022 0.0043 0.0826
C9 -0.0475 -0.0740 0.1942
C10 0.0394 -0.0771 0.3137
C11 -0.0200 -0.1236 0.4225
C12 -0.1422 -0.1752 0.4379
C13 -0.2086 -0.1823 0.3147
C14 -0.1820 -0.1158 0.1967
H15 0.0830 0.2868 -0.1508
H16 0.2543 0.2908 -0.2374
H17 0.1199 0.4050 -0.2720
H18 0.2662 0.0358 -0.3217
H19 0.1230 -0.1634 -0.3675
H20 -0.0238 -0.0465 -0.3929
H21 0.1381 -0.0677 -0.1411
H22 -0.1051 0.0936 -0.2101
H23 -0.1638 0.0857 0.0129
H24 0.1245 -0.0353 0.2947
H25 0.0584 -0.1343 0.5042
H26 -0.1710 -0.2223 0.5061
H27 -0.3155 -0.2212 0.3198
H28 -0.2409 -0.1276 0.1083

Relaxed:
atom x y z
C1 0.1471 0.3111 -0.2455
S2 0.0966 0.2025 -0.3802
C3 0.1496 0.0476 -0.3130
C4 0.0670 -0.0738 -0.3431
C5 0.0715 -0.0210 -0.2020
C6 -0.0482 0.0415 -0.1437
C7 -0.0769 0.0410 -0.0136
O8 0.0101 -0.0120 0.0784
C9 -0.0444 -0.0666 0.1918
C10 0.0380 -0.0709 0.3040
C11 -0.0097 -0.1271 0.4214
C12 -0.1389 -0.1787 0.4278
C13 -0.2197 -0.1746 0.3150
C14 -0.1730 -0.1192 0.1961
H15 0.0968 0.2824 -0.1535
H16 0.2549 0.3079 -0.2319
H17 0.1177 0.4122 -0.2730
H18 0.2568 0.0337 -0.3098
H19 0.1185 -0.1660 -0.3652
H20 -0.0249 -0.0577 -0.3977
H21 0.1327 -0.0761 -0.1320
H22 -0.1170 0.0926 -0.2096
H23 -0.1657 0.0870 0.0275
H24 0.1375 -0.0296 0.2973
H25 0.0541 -0.1302 0.5086
H26 -0.1758 -0.2219 0.5196
H27 -0.3198 -0.2154 0.3185
H28 -0.2351 -0.1188 0.1077